## Geometry of C[C@@H]1N[C@@H]2C[C@@H](S)[C@@H](C(F)(F)F)CC[C@H]2[C@H]1CCC(F)(F)F, C14H21F6NS (computed, gas phase, Å, at the energy minimum)

Rotational constants (GHz): 0.463, 0.109, 0.102

43
C[C@@H]1N[C@@H]2C[C@@H](S)[C@@H](C(F)(F)F)CC[C@H]2[C@H]1CCC(F)(F)F C14H21F6NS
H -0.24 -2.34 0.66
C 1.15 -0.99 -0.27
C -1.40 4.28 1.07
H 2.54 -0.66 -2.69
F 2.12 -5.50 1.28
H -0.15 3.17 -0.14
S -3.31 1.30 0.57
N -0.17 -0.42 -2.24
H 0.23 -2.36 -1.66
C 0.78 -1.42 -1.72
F -0.42 4.87 1.76
C -1.50 1.47 -1.47
C -2.08 2.31 -0.33
F -2.46 4.20 1.89
F -1.74 5.11 0.08
C 0.38 0.34 -0.06
H 0.98 -1.73 1.76
H -2.64 3.12 -0.80
H -0.92 -0.02 1.60
C 0.81 -2.08 0.74
F 1.56 -4.03 2.76
H -1.49 -0.51 -0.65
H -2.30 1.21 -2.16
H 0.36 0.29 -2.74
H 0.72 0.33 2.07
H 2.62 -2.38 -2.30
H 1.03 1.15 -0.40
H -0.80 2.12 -2.02
C 1.35 -4.42 1.49
C -0.43 2.08 1.70
H -3.89 2.31 1.22
H 2.72 -3.10 0.61
F 0.08 -4.83 1.41
C -0.07 0.62 1.37
C 1.96 -1.58 -2.65
C 1.66 -3.33 0.51
C -0.77 0.21 -1.07
H 2.23 -0.79 -0.20
H 1.63 -1.83 -3.65
H 0.46 2.59 2.07
C -0.97 2.92 0.54
H -1.15 2.08 2.51
H 1.50 -3.75 -0.48